Computed proton affinities (isolated molecules, 298.15 K, machine-learned potential, ±0.5 kcal/mol)

**CC(=O)OC[N+](=O)[O-]**

ion formed: atom | proton affinity (kcal/mol)
CC(=[OH+])OC[N+](=O)[O-]: O | 184.2

**C=CCCC(=N)C(C)C**

C=CCCC(=[NH2+])C(C)C: N | 233.1

**O=CC1CCCC(O)N1**

O=CC1CCCC(O)[NH2+]1: N | 221.7